Computed positions (Å), a molecule relaxed and distorted. Atoms in the order of the SMILES, hydrogens last

CN(C)CC(=O)/C=C(\O)c1ccc(N)cc1

179.0 kJ/mol higher:
atom  x (Å)   y (Å)   z (Å)
C1    0.038   -4.433  1.142
N2    -0.089  -3.229  0.340
C3    0.642   -3.378  -0.908
C4    -1.318  -2.918  -0.204
C5    -1.729  -1.542  -0.463
O6    -2.726  -1.363  -1.186
C7    -0.839  -0.487  -0.085
C8    -1.059  0.794   -0.522
O9    -2.096  1.082   -1.296
C10   -0.211  1.944   -0.192
C11   0.962   1.809   0.558
C12   1.747   2.907   0.857
C13   1.384   4.182   0.413
N14   2.140   5.293   0.763
C15   0.213   4.323   -0.336
C16   -0.568  3.220   -0.634
H17   1.092   -4.627  1.337
H18   -0.470  -4.298  2.095
H19   -0.387  -5.316  0.642
H20   0.267   -4.224  -1.506
H21   0.550   -2.470  -1.502
H22   1.695   -3.545  -0.695
H23   -2.038  -3.005  1.018
H24   -1.946  -3.647  -0.624
H25   -0.004  -0.731  0.547
H26   -2.581  0.220   -1.431
H27   1.273   0.836   0.911
H28   2.648   2.782   1.442
H29   2.026   6.094   0.167
H30   3.106   5.106   0.970
H31   -0.083  5.304   -0.683
H32   -1.469  3.341   -1.216

Relaxed:
atom  x (Å)   y (Å)   z (Å)
C1    0.038   -4.433  1.142
N2    -0.089  -3.229  0.340
C3    0.642   -3.378  -0.908
C4    -1.484  -2.938  0.078
C5    -1.729  -1.542  -0.463
O6    -2.726  -1.363  -1.186
C7    -0.839  -0.487  -0.085
C8    -1.059  0.794   -0.522
O9    -2.096  1.082   -1.296
C10   -0.211  1.944   -0.192
C11   0.962   1.809   0.558
C12   1.747   2.907   0.857
C13   1.384   4.182   0.413
N14   2.140   5.293   0.763
C15   0.213   4.323   -0.336
C16   -0.568  3.220   -0.634
H17   1.092   -4.627  1.337
H18   -0.470  -4.298  2.095
H19   -0.387  -5.316  0.642
H20   0.267   -4.224  -1.506
H21   0.550   -2.470  -1.502
H22   1.695   -3.545  -0.695
H23   -2.038  -3.005  1.018
H24   -1.946  -3.647  -0.624
H25   -0.004  -0.731  0.547
H26   -2.581  0.220   -1.431
H27   1.273   0.836   0.911
H28   2.648   2.782   1.442
H29   2.026   6.094   0.167
H30   3.106   5.106   0.970
H31   -0.083  5.304   -0.683
H32   -1.469  3.341   -1.216